**Reaction enthalpies from bond strengths, computed (gas phase, 298.15 K, bond dissociation enthalpies in kcal/mol, ±0.6 kcal/mol)**

C[SiH2]CN + hydrogen fluoride, F -> C[SiH2]CF + ammonia, N
Broken: C-N in C[SiH2]CN 80.2, F-H in hydrogen fluoride, F 136.3
Formed: C-F in C[SiH2]CF 104.3, N-H in ammonia, N 107.2
ΔH = 216.5 - 211.5 = 5.0 kcal/mol

COC(O)Cc1ccc(C)cc1 + water, O -> methanol, CO + COC(O)Cc1ccccc1
Broken: C-C in COC(O)Cc1ccc(C)cc1 103.3, O-H in water, O 118.6
Formed: C-O in methanol, CO 91.8, C-H in COC(O)Cc1ccccc1 112.8
ΔH = 221.9 - 204.6 = 17.3 kcal/mol

COC(=S)CCc1ccccc1 + water, O -> COC(=S)CO + toluene, Cc1ccccc1
Broken: C-C in COC(=S)CCc1ccccc1 67.8, O-H in water, O 118.6
Formed: C-O in COC(=S)CO 85.0, C-H in toluene, Cc1ccccc1 89.5
ΔH = 186.4 - 174.5 = 11.9 kcal/mol

CC(C)c1cc(Br)cc(-c2ccccc2)c1 + chlorine, ClCl -> hydrogen chloride, Cl + CC(CCl)c1cc(Br)cc(-c2ccccc2)c1
Broken: H-C in CC(C)c1cc(Br)cc(-c2ccccc2)c1 101.6, Cl-Cl in chlorine, ClCl 57.8
Formed: H-Cl in hydrogen chloride, Cl 103.0, C-Cl in CC(CCl)c1cc(Br)cc(-c2ccccc2)c1 85.0
ΔH = 159.4 - 188.0 = -28.6 kcal/mol